# Bond strengths (computed, gas phase, 298.15 K, some bonds left out, from a machine-learned potential, ±0.5 kcal/mol)

## COc1cccc(SC)c1C(=O)O

bond: radicals formed; bond dissociation enthalpy (kcal/mol)
C-O: methyl radical, [CH3] + CSc1cccc([O])c1C(=O)O; 63.0
C-S: COc1cccc([S])c1C(=O)O + methyl radical, [CH3]; 67.6
C-S: COc1ccc[c]c1C(=O)O + C[S]; 85.0
C-H: [CH2]Sc1cccc(OC)c1C(=O)O + hydrogen atom, [H]; 94.8
C-H: [CH2]Oc1cccc(SC)c1C(=O)O + hydrogen atom, [H]; 98.0
C-C: COc1[c]c(SC)ccc1 + O=[C]O; 100.1
C-O: methoxy radical, C[O] + CSc1ccc[c]c1C(=O)O; 101.1
C-O: COc1cccc(SC)c1[C]=O + hydroxyl radical, [OH]; 106.8
O-H: COc1cccc(SC)c1C([O])=O + hydrogen atom, [H]; 108.5
C-H: COc1c[c]cc(SC)c1C(=O)O + hydrogen atom, [H]; 112.5
C-H: COc1[c]ccc(SC)c1C(=O)O + hydrogen atom, [H]; 112.9
C-H: COc1cc[c]c(SC)c1C(=O)O + hydrogen atom, [H]; 114.5

## COC(=O)CN=[N+]=[N-]

C-N: [CH2]C(=O)OC + [N]=[N+]=[N-]; 66.0
C-C: CO[C]=O + [CH2]N=[N+]=[N-]; 82.9
C-H: COC(=O)[CH]N=[N+]=[N-] + hydrogen atom, [H]; 83.1
C-H: [CH2]OC(=O)CN=[N+]=[N-] + hydrogen atom, [H]; 100.0
C-O: methoxy radical, C[O] + [N-]=[N+]=NC[C]=O; 100.0

## COC12CCCC1CC2

C-O: methyl radical, [CH3] + [O]C12CCCC1CC2; 79.5
C-O: methoxy radical, C[O] + C1C[C]2CCC2C1; 92.2
C-H: [CH2]OC12CCCC1CC2 + hydrogen atom, [H]; 95.7
C-H: COC12[CH]CCC1CC2 + hydrogen atom, [H]; 97.7
C-H: COC12C[CH]CC1CC2 + hydrogen atom, [H]; 98.4
C-H: COC12CC[CH]C1CC2 + hydrogen atom, [H]; 98.6
C-H: COC12C[CH]C1CCC2 + hydrogen atom, [H]; 99.4
C-H: COC12[CH]CC1CCC2 + hydrogen atom, [H]; 100.3
C-H: COC12CCC[C]1CC2 + hydrogen atom, [H]; 103.1